**Conformers (computed, gas phase, atoms numbered as in the SMILES, hydrogens last, from a machine-learned potential, ±0.1 kcal/mol)**

**CSc1cccc(/C=C/CC#N)c1**

| conformer | shape | ΔE (kcal/mol) |
| --- | --- | --- |
| 1 | C1-S2-C3-C4 -178°; C6-C7-C8-C9 14°; C8-C9-C10-C11 -1° | 0.00 |
| 2 | C1-S2-C3-C4 178°; C6-C7-C8-C9 -166°; C8-C9-C10-C11 1° | 0.11 |
| 3 | C1-S2-C3-C4 1°; C6-C7-C8-C9 -159°; C8-C9-C10-C11 0° | 0.13 |
| 4 | C1-S2-C3-C4 180°; C6-C7-C8-C9 174°; C8-C9-C10-C11 -123° | 0.68 |
| 5 | C1-S2-C3-C4 59°; C6-C7-C8-C9 11°; C8-C9-C10-C11 -1° | 1.29 |

**CSc1cccc(/C=C\CC#N)c1**

| conformer | shape | ΔE (kcal/mol) |
| --- | --- | --- |
| 1 | C1-S2-C3-C4 179°; C6-C7-C8-C9 136°; C8-C9-C10-C11 101° | 0.00 |
| 2 | C1-S2-C3-C4 0°; C6-C7-C8-C9 -44°; C8-C9-C10-C11 104° | 1.22 |
| 3 | C1-S2-C3-C4 67°; C6-C7-C8-C9 -44°; C8-C9-C10-C11 103° | 2.37 |
| 4 | C1-S2-C3-C4 118°; C6-C7-C8-C9 -44°; C8-C9-C10-C11 104° | 2.38 |